Bonds broken and formed (calculated, gas phase, 298.15 K, bond dissociation enthalpies in kcal/mol, machine-learned potential, ±0.5 kcal/mol):

C[Si](C)(C)C1C=CC=CC=C1 + Cl → C[Si](C)(C)C1(Cl)C=CC=CC=C1 + [H][H]: ΔH 14.6 kcal/mol
  broken: C-H in C[Si](C)(C)C1C=CC=CC=C1 73.4, Cl-H in Cl 103.0
  formed: C-Cl in C[Si](C)(C)C1(Cl)C=CC=CC=C1 57.7, H-H in [H][H] 104.1